Acidities (computed, isolated molecules, 298.15 K, from a machine-learned potential, ±2 kJ/mol)

**CC(=O)NCC=Cc1cccc(C(F)(F)F)c1**

ion formed,atom,deprotonation enthalpy (kJ/mol)
CC(=O)[N-]CC=Cc1cccc(C(F)(F)F)c1,N,1466.9
[CH2-]C(=O)NCC=Cc1cccc(C(F)(F)F)c1,C,1544.8

**O=C(Nc1nnns1)Nc1nnccc1CCO**

ion formed,atom,deprotonation enthalpy (kJ/mol)
O=C([N-]c1nnccc1CCO)Nc1nnns1,N,1348.7
O=C([N-]c1nnns1)Nc1nnccc1CCO,N,1350.4

**CC(C)(C)N1CC(O)C1**

ion formed,atom,deprotonation enthalpy (kJ/mol)
CC(C)(C)N1CC([O-])C1,O,1544.6

**O=[N+]([O-])CCB(O)O**

ion formed,atom,deprotonation enthalpy (kJ/mol)
O=[N+]([O-])CCB([O-])O,O,1445.3

**O=C(Nc1cnco1)C1NCC2CCCCCCC21**

ion formed,atom,deprotonation enthalpy (kJ/mol)
O=C([N-]c1cnco1)C1NCC2CCCCCCC21,N,1410.9
O=C(Nc1cnco1)[C-]1NCC2CCCCCCC12,C,1521.1
O=C(Nc1cnco1)C1[N-]CC2CCCCCCC21,N,1535.2

**O=CC(C=CC(=O)O)C(F)F**

ion formed,atom,deprotonation enthalpy (kJ/mol)
O=C[C-](C=CC(=O)O)C(F)F,C,1337.7
O=CC(C=CC(=O)[O-])C(F)F,O,1384.7

**COC(C)(O)CF**

ion formed,atom,deprotonation enthalpy (kJ/mol)
COC(C)([O-])CF,O,1502.2

**CC(C)N(N)C1CNCNCC1B(O)OCCO**

ion formed,atom,deprotonation enthalpy (kJ/mol)
CC(C)N(N)C1CNCNCC1B([O-])OCCO,O,1438.1
CC(C)N(N)C1CNCNCC1B(O)OCC[O-],O,1518.5
CC(C)N(N)C1C[N-]CNCC1B(O)OCCO,N,1586.0
CC(C)N(N)C1CNC[N-]CC1B(O)OCCO,N,1586.9

**SCSCS**

ion formed,atom,deprotonation enthalpy (kJ/mol)
[S-]CSCS,S,1425.8

**O=[N+]([O-])c1cc2ccccc2[nH]1**

ion formed,atom,deprotonation enthalpy (kJ/mol)
O=[N+]([O-])c1cc2ccccc2[n-]1,N,1391.2